Computed conformers (isolated molecules, atoms numbered as in the SMILES, hydrogens last, machine-learned potential, ±0.1 kcal/mol)

c1ccc([C@H]2CSCS2)cc1:

| conformer | shape | energy above the lowest (kcal/mol) |
| --- | --- | --- |
| 1 | C3-C4-C5-C6 -61° | 0.00 |
| 2 | C3-C4-C5-C6 158° | 0.03 |

CC(C)(C)CNS(=O)(=O)c1cccc(O)c1:

| conformer | shape | energy above the lowest (kcal/mol) |
| --- | --- | --- |
| 1 | C1-C2-C5-N6 -59°; C2-C5-N6-S7 -158°; C5-N6-S7-O8 -175°; N6-S7-C10-C11 -83°; C13-C14-O15-H32 -178° | 0.00 |
| 2 | C1-C2-C5-N6 64°; C2-C5-N6-S7 -156°; C5-N6-S7-O8 53°; N6-S7-C10-C11 -81°; C13-C14-O15-H32 -178° | 0.01 |
| 3 | C1-C2-C5-N6 -63°; C2-C5-N6-S7 152°; C5-N6-S7-O8 -51°; N6-S7-C10-C11 -86°; C13-C14-O15-H32 -178° | 0.03 |
| 4 | C1-C2-C5-N6 179°; C2-C5-N6-S7 154°; C5-N6-S7-O8 177°; N6-S7-C10-C11 87°; C13-C14-O15-H32 2° | 0.43 |
| 5 | C1-C2-C5-N6 62°; C2-C5-N6-S7 -147°; C5-N6-S7-O8 -166°; N6-S7-C10-C11 -102°; C13-C14-O15-H32 -178° | 0.71 |

F[C@H]1C[C@H](OC(F)(F)F)CN1:

| conformer | shape | energy above the lowest (kcal/mol) |
| --- | --- | --- |
| 1 | C3-C4-O5-C6 89°; C4-O5-C6-F7 62° | 0.00 |
| 2 | C3-C4-O5-C6 100°; C4-O5-C6-F7 -176° | 2.12 |
| 3 | C3-C4-O5-C6 -68°; C4-O5-C6-F7 174° | 3.40 |
| 4 | C3-C4-O5-C6 -42°; C4-O5-C6-F7 -42° | 3.50 |
| 5 | C3-C4-O5-C6 155°; C4-O5-C6-F7 56° | 3.62 |

F[C@H]1C[C@@H](OC(F)(F)F)CN1:

| conformer | shape | energy above the lowest (kcal/mol) |
| --- | --- | --- |
| 1 | C3-C4-O5-C6 -90°; C4-O5-C6-F7 56° | 0.00 |
| 2 | C3-C4-O5-C6 -158°; C4-O5-C6-F7 -55° | 3.13 |
| 3 | C3-C4-O5-C6 86°; C4-O5-C6-F7 -168° | 3.61 |
| 4 | C3-C4-O5-C6 -92°; C4-O5-C6-F7 55° | 4.19 |

CO[C@H]1C(=O)NC(=O)[C@H]1c1ccncc1:

| conformer | shape | energy above the lowest (kcal/mol) |
| --- | --- | --- |
| 1 | C1-O2-C3-C4 78°; C7-C9-C10-C11 40° | 0.00 |
| 2 | C1-O2-C3-C4 171°; C7-C9-C10-C11 -99° | 0.89 |
| 3 | C1-O2-C3-C4 -51°; C7-C9-C10-C11 -3° | 2.22 |

CO[C@H]1C(=O)NC(=O)[C@@H]1c1ccncc1:

| conformer | shape | energy above the lowest (kcal/mol) |
| --- | --- | --- |
| 1 | C1-O2-C3-C4 80°; C7-C9-C10-C11 166° | 0.00 |
| 2 | C1-O2-C3-C4 165°; C7-C9-C10-C11 -60° | 1.90 |
| 3 | C1-O2-C3-C4 -52°; C7-C9-C10-C11 -1° | 2.27 |
| 4 | C1-O2-C3-C4 -51°; C7-C9-C10-C11 -35° | 2.32 |